## Isomers, computed (gas phase, 298.15 K)

### C15H25BO8 (±1.4 kJ/mol)

isomer	ΔH relative to the lowest isomer listed (kJ/mol)
CO[C@H]1C[C@H](C(=O)O[C@@H]2CC[C@H](C)C2)C[C@@H](C(=O)OCB(O)O)O1	0.0
CO[C@H]1C[C@H](C(=O)O[C@H]2CC[C@@H](C)C2)C[C@H](C(=O)OCB(O)O)O1	4.1
CO[C@H]1C[C@H](C(=O)O[C@H]2CC[C@H](C)C2)C[C@H](C(=O)OCB(O)O)O1	5.5
CO[C@H]1C[C@H](C(=O)O[C@H]2CC[C@@H](C)C2)C[C@@H](C(=O)OCB(O)O)O1	9.4

### C8H14N2O2 (±0.9 kJ/mol)

isomer	ΔH relative to the lowest isomer listed (kJ/mol)
C=C[C@H](O/C=C\C(N)=O)N(C)C	0.0
C=C[C@H](O/C=C/C(N)=O)N(C)C	6.3

### C8H11ClN2O (±2 kJ/mol)

isomer	ΔH relative to the lowest isomer listed (kJ/mol)
Nc1ccc(C[C@](N)(O)Cl)cc1	0.0
Nc1ccc([C@](N)(O)CCl)cc1	13.5
N[C@](O)(CCl)Cc1ccncc1	38.2
N[C@](O)(CCCl)c1ccncc1	50.3
CC(C)c1cnncc1[C@H](O)Cl	162.8
C#C[C@H]1CN[C@H](Cl)[C@@H]1C(=O)CN	244.5

### C12H17N3O2 (±3 kJ/mol)

isomer	ΔH relative to the lowest isomer listed (kJ/mol)
CC(=O)N[C@H](N)C(=O)NCc1ccc(C)cc1	0.0
CC(=O)N[C@H](N)C(=O)NCCc1ccccc1	6.0
CC(=O)NCNC(=O)[C@H](N)Cc1ccccc1	14.2
CC(=O)NCNC(=O)c1cccc(N(C)C)c1	58.9
CCO[C@H]1CCC[C@@H]1C(=O)Nc1ccncn1	91.9
NC(=O)[C@H]1CCOCC[C@H]1Cc1ncccn1	107.2
c1ccc(OC[C@H]2N[C@H]3CCCN[C@H]3O2)nc1	190.9
CN(C)[C@]1(N)O[C@@H]1C(=O)NCc1ccccc1	201.7
Cc1ncnnc1O[C@]12CCC[C@@H]1COCC2	257.8
Cc1n[nH]nc1CC[C@H](C=O)[C@@H]1C[C@H](C=O)C1	307.8
CC(=O)N(O)c1nc2c(nc1C(C)(C)C)CC2	349.9
NCc1cnccc1C[C@]1(CNO)[C@H]2CO[C@H]21	525.8